**Effects of one substituent, calculated (gas phase, 298.15 K, from a machine-learned potential, ±2 kJ/mol)**

**Bond dissociation enthalpy**

substituent,molecule,product,bond dissociation enthalpy (kJ/mol)
hydroxymethyl,CC(C)(CO)CC1CC1,[CH2]C(C)(CO)CC1CC1 + [H],425.1
methylthio,CSC(C)(C)CC1CC1,[CH2]C(C)(CC1CC1)SC + [H],420.3
phenyl,CC(C)(CC1CC1)c1ccccc1,[CH2]C(C)(CC1CC1)c1ccccc1 + [H],427.1
mercapto,CC(C)(S)CC1CC1,[CH2]C(C)(S)CC1CC1 + [H],421.7
methylsulfonyl,CC(C)(CC1CC1)S(C)(=O)=O,[CH2]C(C)(CC1CC1)S(C)(=O)=O + [H],422.5
bromo,CC(C)(Br)CC1CC1,[CH2]C(C)(Br)CC1CC1 + [H],417.3
aminomethyl,CC(C)(CN)CC1CC1,[CH2]C(C)(CN)CC1CC1 + [H],426.3
acetamido,CC(=O)NC(C)(C)CC1CC1,[CH2]C(C)(CC1CC1)NC(C)=O + [H],431.0
carbamoyl,CC(C)(CC1CC1)C(N)=O,[CH2]C(C)(CC1CC1)C(N)=O + [H],422.5
methoxycarbonyl,COC(=O)C(C)(C)CC1CC1,[CH2]C(C)(CC1CC1)C(=O)OC + [H],428.1
acetyl,CC(=O)C(C)(C)CC1CC1,[CH2]C(C)(CC1CC1)C(C)=O + [H],424.4
carboxy,CC(C)(CC1CC1)C(=O)O,[CH2]C(C)(CC1CC1)C(=O)O + [H],428.3
acetoxy,CC(=O)OC(C)(C)CC1CC1,[CH2]C(C)(CC1CC1)OC(C)=O + [H],430.0
hydroxy,CC(C)(O)CC1CC1,[CH2]C(C)(O)CC1CC1 + [H],427.7
ethyl,CCC(C)(C)CC1CC1,[CH2]C(C)(CC)CC1CC1 + [H],426.5
tert-butyl,CC(C)(C)C(C)(C)CC1CC1,[CH2]C(C)(CC1CC1)C(C)(C)C + [H],423.5
nitro,CC(C)(CC1CC1)[N+](=O)[O-],[CH2]C(C)(CC1CC1)[N+](=O)[O-] + [H],431.5
trifluoromethyl,CC(C)(CC1CC1)C(F)(F)F,[CH2]C(C)(CC1CC1)C(F)(F)F + [H],429.5
cyano,CC(C)(C#N)CC1CC1,[CH2]C(C)(C#N)CC1CC1 + [H],433.0
chloro,CC(C)(Cl)CC1CC1,[CH2]C(C)(Cl)CC1CC1 + [H],425.0

**Loss of hydrogen bromide**

substituent,molecule,product,reaction enthalpy (kJ/mol)
phenyl,O=C(O)C(Br)Cc1ccccc1,O=C(O)C=Cc1ccccc1 + Br,41.9
H,CC(Br)C(=O)O,C=CC(=O)O + Br,62.2
silyl,O=C(O)C(Br)C[SiH3],O=C(O)C=C[SiH3] + Br,51.0
mercapto,O=C(O)C(Br)CS,O=C(O)C=CS + Br,38.1
aminomethyl,NCCC(Br)C(=O)O,NCC=CC(=O)O + Br,54.8
4-fluorophenyl,O=C(O)C(Br)Cc1ccc(F)cc1,O=C(O)C=Cc1ccc(F)cc1 + Br,42.0